Tautomers (calculated, gas phase, 298.15 K, machine-learned potential, ±0.017 eV):

| tautomer A | tautomer B | ΔH (A to B) (eV) | ΔG (A to B) (eV) |
| --- | --- | --- | --- |
| CNC(=O)CS(C)=O | CNC(O)=CS(C)=O | 0.708 | 0.748 |
| CNC(=O)CS(C)=O | CN=C(O)CS(C)=O | 0.547 | 0.567 |
| CNC(=O)C[N+](=O)[O-] | CNC(O)=C[N+](=O)[O-] | 0.346 | 0.402 |
| CNC(=O)C[N+](=O)[O-] | CN=C(O)C=[N+]([O-])O | 0.838 | 0.880 |
| CNC(=O)C[N+](=O)[O-] | CNC(=O)C=[N+]([O-])O | 0.264 | 0.303 |
| CNC(=O)C[N+](=O)[O-] | CNC(O)=C=[N+]([O-])O | 1.952 | 2.011 |
| COCC(=O)NCC#N | COC=C(O)NCC#N | 1.068 | 1.081 |
| COCC(=O)NCC#N | COCC(O)=NCC#N | 0.560 | 0.594 |
| COCC(=O)NCC=O | COCC(=O)NC=CO | 0.143 | 0.191 |
| COCC(=O)NCC=O | COC=C(O)NC=CO | 1.375 | 1.407 |
| COCC(=O)NCC=O | COC=C(O)NCC=O | 1.153 | 1.172 |
| COCC(=O)NCC=O | COCC(O)=NCC=O | 0.635 | 0.689 |